# Reaction thermochemistry, calculated (gas phase, 298.15 K, ±0.6 kcal/mol)

reaction: type, ΔH (kcal/mol), Gibbs energy of reaction (kcal/mol)
C=CCC(=O)OCBr + [H][H] (hydrogen) -> CCCC(=O)OCBr: hydrogenation of the C=C bond, -33.3, -24.4
C=CCC(=O)OCBr + O (water) -> C=CCC(=O)O + OCBr: hydrolysis of the C(=O)-O bond, -1.1, -2.7
C=Cc1ccnc(N)c1 + O[N+](=O)[O-] (nitric acid) -> C=Cc1cc(N)nc([N+](=O)[O-])c1 + O (water): nitration of the aromatic ring with nitric acid, -29.3, -28.0
C=Cc1ccnc(N)c1 + O (water) -> Nc1cc(CCO)ccn1: addition of water to the C=C bond, -7.6, 3.7
CN(C=O)CB(O)O + ClCl (chlorine) -> CN(C=O)C(Cl)B(O)O + Cl (hydrogen chloride): chlorination of a saturated carbon, -30.1, -29.4
CN(C=O)CB(O)O + O (water) -> CNCB(O)O + O=CO (formic acid): hydrolysis of the C(=O)-N bond, 10.8, 9.3
C#CCC=NCO -> C#CCC=NC=O + [H][H] (hydrogen): loss of hydrogen from the alcohol, 13.1, 4.4
C#CCC=NCO + ClCl (chlorine) -> C#CCC=NC(O)Cl + Cl (hydrogen chloride): chlorination of a saturated carbon, -33.9, -33.1
CC(F)CS(C)(=O)=O + ClCl (chlorine) -> CC(F)(Cl)CS(C)(=O)=O + Cl (hydrogen chloride): chlorination of a saturated carbon, -29.4, -28.3
CC(F)CS(C)(=O)=O + C (methane) -> CC(C)F + CS(C)(=O)=O (dimethyl sulfone): exchange of groups with methane, 2.0, 0.2
COC(=N)CSC + C (methane) -> COC(C)=N + CSC (dimethyl sulfide): exchange of groups with methane, 3.3, 1.2
COC(=N)CSC + ClCl (chlorine) -> CSCC(=N)OCCl + Cl (hydrogen chloride): chlorination of a saturated carbon, -27.7, -27.2